Calculated heats of reaction (isolated molecules, 298.15 K, ±2 kJ/mol)

reaction: type, heat of reaction (kJ/mol), Gibbs energy of reaction (kJ/mol), log10 K
C=CCC(Br)=NC + Cl (hydrogen chloride) → C=CCC(Cl)=NC + Br (hydrogen bromide): exchange of bromine for chlorine, 7, 7, -1.2
C=CCC(Br)=NC + O (water) → CN=C(Br)CC(C)O: addition of water to the C=C bond, -66, -17, 2.9
C=CCC(Br)=NC + O (water) → CN=C(Br)CCCO: addition of water to the C=C bond, -41, 9, -1.6
C=CCC(Br)=NC + C (methane) → C=CCC (1-butene) + CN=CBr: exchange of groups with methane, 35, 27, -4.7
C=CCC(Br)=NC + BrBr (bromine) → CN=C(Br)CC(Br)CBr: addition of bromine to the C=C bond, -124, -74, 13.0
C=CCC(Br)=NC + C (methane) → C=CC (propene) + CN=C(C)Br: exchange of groups with methane, 5, -3, 0.5
C=CCC(Br)=NC + Cl (hydrogen chloride) → CN=C(Br)CCCCl: addition of hydrogen chloride to the C=C bond, -66, -19, 3.4
C=CCC(Br)=NC + Cl (hydrogen chloride) → CN=C(Br)CC(C)Cl: addition of hydrogen chloride to the C=C bond, -75, -29, 5.1
C=CCC(N)[SiH3] + C (methane) → C=CCC (1-butene) + NC[SiH3]: exchange of groups with methane, 21, 12, -2.1
C=CCC(N)[SiH3] + Cl (hydrogen chloride) → CC(Cl)CC(N)[SiH3]: addition of hydrogen chloride to the C=C bond, -73, -28, 5.0
C=CCC(N)[SiH3] + O (water) → NC([SiH3])CCCO: addition of water to the C=C bond, -39, 12, -2.1
C=CCC(N)[SiH3] + C (methane) → C=CC (propene) + CC(N)[SiH3]: exchange of groups with methane, 14, 6, -1.0
C=CCC(N)[SiH3] + C=CC=C (1,3-butadiene) → NC([SiH3])CC1CC=CCC1: Diels-Alder reaction with 1,3-butadiene, -161, -99, 17.4
C=CCC(N)[SiH3] + ClCl (chlorine) → C=CCC(N)([SiH3])Cl + Cl (hydrogen chloride): chlorination of a saturated carbon, -152, -149, 26.1
C=CCC(N)[SiH3] + [H][H] (hydrogen) → CCCC(N)[SiH3]: hydrogenation of the C=C bond, -121, -86, 15.0
C=CCC(N)[SiH3] + BrBr (bromine) → NC([SiH3])CC(Br)CBr: addition of bromine to the C=C bond, -123, -75, 13.2
CN(C)C1(Cl)CCC1 + O (water) → CN(C)C1(O)CCC1 + Cl (hydrogen chloride): exchange of chlorine for hydroxyl, 27, 29, -5.1
CN(C)C1(Cl)CCC1 + ClCl (chlorine) → CN(CCl)C1(Cl)CCC1 + Cl (hydrogen chloride): chlorination of a saturated carbon, -124, -122, 21.3
CN(C)C1(Cl)CCC1 + ClCl (chlorine) → CN(C)C1(Cl)CCC1Cl + Cl (hydrogen chloride): chlorination of a saturated carbon, -123, -120, 21.1
CN(C)C1(Cl)CCC1 + [H][H] (hydrogen) → CCC(C)(Cl)N(C)C: opening of the four-membered ring with hydrogen, -134, -103, 18.0
CN(C)C1(Cl)CCC1 → CN(C)C1=CCC1 + Cl (hydrogen chloride): loss of hydrogen chloride, 83, 35, -6.2
CN(C)C1(Cl)CCC1 + [H][H] (hydrogen) → CCCC(Cl)N(C)C: opening of the four-membered ring with hydrogen, -129, -100, 17.6
C=Cc1ccc(O)s1 + ClCl (chlorine) → C=Cc1sc(O)cc1Cl + Cl (hydrogen chloride): chlorination of the aromatic ring, -118, -116, 20.4
C=Cc1ccc(O)s1 + O (water) → OCCc1ccc(O)s1: addition of water to the C=C bond, -26, 20, -3.5
C=Cc1ccc(O)s1 + [H][H] (hydrogen) → CCc1ccc(O)s1: hydrogenation of the C=C bond, -111, -77, 13.4
C=Cc1ccc(O)s1 + BrBr (bromine) → Oc1ccc(C(Br)CBr)s1: addition of bromine to the C=C bond, -104, -57, 10.0
C=Cc1ccc(O)s1 + O (water) → CC(O)c1ccc(O)s1: addition of water to the C=C bond, -36, 10, -1.8
C=Cc1ccc(O)s1 + O[N+](=O)[O-] (nitric acid) → C=Cc1cc([N+](=O)[O-])c(O)s1 + O (water): nitration of the aromatic ring with nitric acid, -151, -141, 24.8
C=Cc1ccc(O)s1 + Cl (hydrogen chloride) → Oc1ccc(CCCl)s1: addition of hydrogen chloride to the C=C bond, -46, -4, 0.8
C=Cc1ccc(O)s1 + O[N+](=O)[O-] (nitric acid) → C=Cc1sc(O)cc1[N+](=O)[O-] + O (water): nitration of the aromatic ring with nitric acid, -116, -111, 19.4